Bonds broken and formed (computed, isolated molecules, 298.15 K, bond dissociation enthalpies in kcal/mol, from a machine-learned potential, ±0.6 kcal/mol)

CSc1cnccc1-c1ccccc1 + chlorine, ClCl -> hydrogen chloride, Cl + CSc1cnccc1-c1ccccc1Cl; broken H-C in CSc1cnccc1-c1ccccc1 112.0, Cl-Cl in chlorine, ClCl 57.8; formed H-Cl in hydrogen chloride, Cl 103.0, C-Cl in CSc1cnccc1-c1ccccc1Cl 95.5; ΔH 169.8 - 198.5 = -28.7 kcal/mol

CC(=O)OCNCC(N)=O + methane, C -> CC(=O)CNCOC(C)=O + ammonia, N; broken C-N in CC(=O)OCNCC(N)=O 98.9, C-H in methane, C 104.7; formed C-C in CC(=O)CNCOC(C)=O 82.6, N-H in ammonia, N 107.2; ΔH 203.6 - 189.8 = 13.8 kcal/mol

CC(C)CS(=O)(=O)NCC(F)(F)F + hydrogen fluoride, F -> O=S(=O)(CF)NCC(F)(F)F + propane, CCC; broken C-C in CC(C)CS(=O)(=O)NCC(F)(F)F 90.4, F-H in hydrogen fluoride, F 136.3; formed C-F in O=S(=O)(CF)NCC(F)(F)F 107.7, C-H in propane, CCC 98.4; ΔH 226.7 - 206.1 = 20.6 kcal/mol

COC(=O)c1cc(-c2ccccc2)ccn1 + water, O -> O=C(O)c1cc(-c2ccccc2)ccn1 + methanol, CO; broken C-O in COC(=O)c1cc(-c2ccccc2)ccn1 100.5, O-H in water, O 118.6; formed C-O in O=C(O)c1cc(-c2ccccc2)ccn1 113.1, O-H in methanol, CO 104.7; ΔH 219.1 - 217.8 = 1.3 kcal/mol

CCC(Br)CC(=O)O + hydrogen chloride, Cl -> O=C(O)CCl + CCCBr; broken C-C in CCC(Br)CC(=O)O 85.2, Cl-H in hydrogen chloride, Cl 103.0; formed C-Cl in O=C(O)CCl 75.9, C-H in CCCBr 98.9; ΔH 188.2 - 174.8 = 13.4 kcal/mol